## Proton affinities (calculated, isolated molecules, 298.15 K, from a machine-learned potential, ±1.8 kJ/mol)

### CN(C)CNCN(C)C

ion formed: atom, proton affinity (kJ/mol)
CN(C)CNC[NH+](C)C: N, 1019.9
CN(C)C[NH2+]CN(C)C: N, 961.1

### CN(C)CNCO

C[NH+](C)CNCO: N, 979.3
CN(C)C[NH2+]CO: N, 915.4

### CN(C)CNCS

C[NH+](C)CNCS: N, 976.7
CN(C)C[NH2+]CS: N, 922.5